Calculated isomers (gas phase, 298.15 K, ±2 kJ/mol)

C11H21NSi:

isomer	enthalpy above the lowest of these (kJ/mol)
CC#C[C@@H]1CCCCN1[Si](C)(C)C	119
C=C[C@@H](N/C=C/[Si](C)(C)C)C(=C)C	182
CN(C)/C=C/C=C/C=C/[Si](C)(C)C	179
CC(C)(C)c1ccc([Si](C)(C)C)[nH]1	0
CN(C)[C@H]1C=C[C@H]([Si](C)(C)C)C=C1	148
CC(C)(C)C[Si](C)(C)c1cc[nH]c1	27

C8H7NO3:

isomer	enthalpy above the lowest of these (kJ/mol)
CC(=O)Oc1ccc(C=O)cn1	39
C#CCOC(=O)c1ccc(O)[nH]1	214
COC(=O)c1ccncc1C=O	76
O=C(O)C(=O)Cc1ccncc1	28
COC(=O)c1cccnc1C=O	74
CC(=O)c1cccnc1C(=O)O	0
COC(=O)c1cc(C=O)ccn1	67
C#CC/C(=C\C=C)C(=O)[N+](=O)[O-]	586
C#Cc1onc(C(C)=O)c1OC	426
O=CCc1ccc([N+](=O)[O-])cc1	320
COC(=O)c1cccc(C=O)n1	58
O=[N+]([O-])c1ccc([C@@H]2CO2)cc1	408

C15H14N2O2:

isomer	enthalpy above the lowest of these (kJ/mol)
COCC(=O)c1cncc(/N=C/c2ccccc2)c1	0
COCC(=O)c1cncc(/N=C\c2ccccc2)c1	17

C7H12N4O:

isomer	enthalpy above the lowest of these (kJ/mol)
C[C@@H](COCN)c1cncnn1	191
CC(=O)Nc1nc(N(C)C)c[nH]1	0